## Tautomers, calculated (gas phase, 298.15 K, ±1.4 to 3 kJ/mol)

tautomer A: tautomer B | ΔH (A to B) (kJ/mol) | ΔG (A to B) (kJ/mol) | B at equilibrium (%)
N=C(Cc1ccco1)c1ccc([N+](=O)[O-])cc1: NC(=Cc1ccco1)c1ccc([N+](=O)[O-])cc1 | -17.4 | -16.2 | >99
NC(=O)c1cccc(S(=O)(=O)NCCl)c1: N=C(O)c1cccc(S(=O)(=O)NCCl)c1 | 49.6 | 50.7 | <1
O=CC1CCOCC1: OC=C1CCOCC1 | 32.4 | 32.9 | <1
CCC(N)C(=O)O: CCC(N)=C(O)O | 88.5 | 88.8 | <1
CCC(N)C(=O)O: CCC(=N)C(O)O | 80.8 | 80.6 | <1
CCC(N)C(=O)O: CC=C(N)C(O)O | 87.6 | 87.1 | <1
CC(=O)Oc1nc2ccc(C=O)cc2[nH]1: C=C(O)Oc1nc2ccc(C=O)cc2[nH]1 | 91.2 | 94.3 | <1
CC(=O)Oc1nc2ccc(C=O)cc2[nH]1: CC(=O)Oc1nc2cc(C=O)ccc2[nH]1 | 0.6 | 0.9 | 41
CC(=O)Oc1nc2ccc(C=O)cc2[nH]1: C=C(O)OC1=NC2=CC(C=O)C=CC2=N1 | 234.3 | 235.0 | <1
CC(=O)Oc1nc2ccc(C=O)cc2[nH]1: C=C(O)OC1=Nc2cc(=CO)ccc2=N1 | 201.4 | 204.8 | <1
O=CCOC(=O)c1ccccc1: O=C(OC=CO)c1ccccc1 | 27.9 | 28.0 | <1
COc1ccc(C=C(NC(C)=O)C2CC2)cc1: COc1ccc(CC(=NC(C)=O)C2CC2)cc1 | 11.3 | 11.4 | 1
COc1ccc(C=C(NC(C)=O)C2CC2)cc1: COc1ccc(C=C(N=C(C)O)C2CC2)cc1 | 37.1 | 40.1 | <1
COc1ccc(C=C(NC(C)=O)C2CC2)cc1: C=C(O)NC(=Cc1ccc(OC)cc1)C1CC1 | 100.4 | 103.7 | <1
COc1ccc(C=C(NC(C)=O)C2CC2)cc1: C=C(O)N=C(Cc1ccc(OC)cc1)C1CC1 | 82.3 | 86.9 | <1
CC(=O)C1CCCC(Cl)O1: CC(O)=C1CCCC(Cl)O1 | 33.9 | 34.3 | <1
CC(=O)C1CCCC(Cl)O1: C=C(O)C1CCCC(Cl)O1 | 47.3 | 49.1 | <1